Calculated heats of reaction (isolated molecules, 298.15 K, ±2 kJ/mol)

| reaction | type | heat of reaction (kJ/mol) |
| --- | --- | --- |
| diazomethane (C=[N+]=[N-]) + methylcyclobutane (CC1CCC1) ⇌ [N-]=[N+]=CC1CCC1 + methane (C) | reverse of the exchange of groups with methane | -15.4 |
| [N-]=[N+]=CC1(Cl)CCC1 + hydrogen chloride (Cl) ⇌ [N-]=[N+]=CC1CCC1 + chlorine (ClCl) | reverse of the chlorination of a saturated carbon | 136.9 |
| hydroxymethylcyclobutane (OCC1CCC1) + nitrogen (N#N) ⇌ [N-]=[N+]=CC1CCC1 + water (O) | reverse of the exchange of diazo nitrogen for water | 235.6 |
| [N-]=[N+]=CC1CC(Cl)C1 + hydrogen chloride (Cl) ⇌ [N-]=[N+]=CC1CCC1 + chlorine (ClCl) | reverse of the chlorination of a saturated carbon | 131.9 |
| CCC(C)C=[N+]=[N-] ⇌ [N-]=[N+]=CC1CCC1 + hydrogen ([H][H]) | reverse of the opening of the four-membered ring with hydrogen | 145.5 |
| CCCCC=[N+]=[N-] ⇌ [N-]=[N+]=CC1CCC1 + hydrogen ([H][H]) | reverse of the opening of the four-membered ring with hydrogen | 139.0 |